Bond dissociation enthalpy by substituent (computed, isolated molecules, 298.15 K, from a machine-learned potential, ±0.019 eV)

| substituent | molecule | product | bond dissociation enthalpy (eV) |
| --- | --- | --- | --- |
| cyclopropyl | Clc1cc(C2CC2)[nH]n1 | Clc1[c]c(C2CC2)[nH]n1 + [H] | 5.278 |
| dimethylamino | CN(C)c1cc(Cl)n[nH]1 | CN(C)c1[c]c(Cl)n[nH]1 + [H] | 5.278 |
| hydroxymethyl | OCc1cc(Cl)n[nH]1 | OCc1[c]c(Cl)n[nH]1 + [H] | 5.288 |
| methoxy | COc1cc(Cl)n[nH]1 | COc1[c]c(Cl)n[nH]1 + [H] | 5.302 |
| formyl | O=Cc1cc(Cl)n[nH]1 | O=Cc1[c]c(Cl)n[nH]1 + [H] | 5.303 |
| mercapto | Sc1cc(Cl)n[nH]1 | Sc1[c]c(Cl)n[nH]1 + [H] | 5.313 |
| methoxycarbonyl | COC(=O)c1cc(Cl)n[nH]1 | COC(=O)c1[c]c(Cl)n[nH]1 + [H] | 5.323 |
| fluoro | Fc1cc(Cl)n[nH]1 | Fc1[c]c(Cl)n[nH]1 + [H] | 5.352 |